## Conformers (calculated, gas phase, atoms numbered as in the SMILES, hydrogens last, machine-learned potential, ±0.1 kcal/mol)

### CCO[C@@]12CSCC[C@H]1CCS2

conformer	shape	ΔE (kcal/mol)
1	C1-C2-O3-C4 168°; C2-O3-C4-C5 55°; O3 on C4 axial; S12 on C4 equatorial; C10 on C9 equatorial	0.00
2	C1-C2-O3-C4 67°; C2-O3-C4-C5 42°; O3 on C4 axial; S12 on C4 equatorial; C10 on C9 equatorial	3.43
3	C1-C2-O3-C4 162°; C2-O3-C4-C5 58°	5.19

### C[C@@H](Nc1ccccc1C=O)[C@@H]1NCC[C@@H]2CCCC[C@H]21

conformer	shape	ΔE (kcal/mol)
1	C1-C2-N3-C4 -142°; C2-N3-C4-C5 6°; C8-C9-C10-O11 -180°; C1-C2-C12-N13 -68°; C2 on C12 equatorial; C17 on C16 equatorial; C20 on C21 equatorial; C15 on C16 equatorial; C12 on C21 equatorial; hydrogen bond N3-H···O11 1.87 Å	0.00
2	C1-C2-N3-C4 -77°; C2-N3-C4-C5 -2°; C8-C9-C10-O11 -179°; C1-C2-C12-N13 -130°; C2 on C12 equatorial; C17 on C16 equatorial; C20 on C21 equatorial; C15 on C16 equatorial; C12 on C21 equatorial; hydrogen bond N3-H···O11 1.94 Å	3.15
3	C1-C2-N3-C4 -78°; C2-N3-C4-C5 -8°; C8-C9-C10-O11 179°; C1-C2-C12-N13 -66°; hydrogen bond N3-H···O11 1.94 Å	4.41
4	C1-C2-N3-C4 -83°; C2-N3-C4-C5 -3°; C8-C9-C10-O11 -180°; C1-C2-C12-N13 -62°; hydrogen bond N3-H···O11 1.93 Å	4.61
5	C1-C2-N3-C4 -74°; C2-N3-C4-C5 113°; C8-C9-C10-O11 -19°; C1-C2-C12-N13 -77°; C2 on C12 equatorial; C17 on C16 equatorial; C20 on C21 equatorial; C15 on C16 equatorial; C12 on C21 equatorial	7.21

### C[C@@H](Nc1ccccc1C=O)[C@H]1NCC[C@@H]2CCCC[C@@H]21

conformer	shape	ΔE (kcal/mol)
1	C1-C2-N3-C4 -166°; C2-N3-C4-C5 19°; C8-C9-C10-O11 180°; C1-C2-C12-N13 -57°; hydrogen bond N3-H···O11 1.91 Å	0.00
2	C1-C2-N3-C4 -83°; C2-N3-C4-C5 0°; C8-C9-C10-O11 180°; C1-C2-C12-N13 38°; hydrogen bond N3-H···O11 1.88 Å	2.46
3	C1-C2-N3-C4 -89°; C2-N3-C4-C5 4°; C8-C9-C10-O11 -180°; C1-C2-C12-N13 34°; hydrogen bond N3-H···O11 1.88 Å	2.49
4	C1-C2-N3-C4 -80°; C2-N3-C4-C5 -8°; C8-C9-C10-O11 179°; C1-C2-C12-N13 62°; hydrogen bond N3-H···O11 1.89 Å	2.99
5	C1-C2-N3-C4 -150°; C2-N3-C4-C5 21°; C8-C9-C10-O11 180°; C1-C2-C12-N13 167°; hydrogen bond N3-H···O11 1.87 Å	4.84